**Computed geometry and vibrations of CP(C)CN[C@@]12CCC[C@H]1[C@H](C(C)(C)C)CC2, C15H30NP (gas phase, Å, at the energy minimum)**

47
CP(C)CN[C@@]12CCC[C@H]1[C@H](C(C)(C)C)CC2 C15H30NP
H 2.2968 -0.2541 -1.2127
H 0.9343 -0.1049 0.9704
H -0.2082 2.5535 -4.2684
H 0.8574 -3.5903 4.1436
H -1.5183 1.4212 0.8772
H 0.2238 3.6228 -0.7070
H 2.0470 -2.8016 5.1949
C 0.4392 2.1184 -2.2572
C -1.8453 -1.6202 0.0254
H 1.1742 -2.3313 -0.8478
C 1.8766 2.5264 -2.5838
H -2.2422 -1.9774 -0.9265
H -0.6083 -0.0232 3.8108
H -0.8158 -1.6835 4.4052
C -0.2827 1.7373 -3.5485
C 0.5965 -1.8912 1.8423
N 0.1462 -0.7290 1.0915
C 0.4667 0.9625 -1.2378
H -3.7011 -0.4680 0.2010
C -2.6708 -0.4170 0.5510
H -1.3491 0.0206 -1.8110
P 1.3928 -1.3067 3.4013
H -2.6974 -0.4273 1.6390
C -0.8679 0.3175 -0.8712
H -1.3420 1.5484 -3.3732
H -0.2598 -2.5213 2.0937
C -0.2692 3.3209 -1.6326
H 1.8852 3.4009 -3.2361
H 1.4723 -0.2897 -2.7492
C -1.9534 0.8703 0.0448
C 0.5220 -1.5509 -1.2381
C -0.1197 -0.8456 4.3314
H -2.6416 1.5354 -0.4749
H 0.1494 0.8490 -4.0108
H 2.5514 -3.4356 3.6312
H 2.4182 1.7268 -3.0890
H -0.2510 4.1709 -2.3169
H -1.3096 3.0959 -1.4029
H -0.0197 -1.9718 -2.0872
C 1.3088 -0.2826 -1.6723
H 2.4216 2.7806 -1.6726
C 1.7364 -2.9435 4.1604
H -1.8508 -2.4600 0.7177
H 0.1459 -0.5123 5.3339
H 1.3215 -2.5227 1.3073
H 0.9116 1.3899 -0.3316
C -0.4725 -1.0077 -0.2148

Frequencies (harmonic, cm-1): 15, 31, 43, 62, 98, 110, 133, 165, 170, 178, 191, 215, 229, 235, 249, 259, 270, 283, 288, 300, 314, 344, 365, 377, 392, 422, 487, 513, 546, 571, 636, 680, 686, 732, 736, 749, 755, 778, 811, 815, 840, 856, 880, 905, 907, 917, 946, 948, 956, 958, 958, 970, 976, 987, 1010, 1030, 1040, 1055, 1060, 1085, 1119, 1128, 1156, 1169, 1170, 1210, 1214, 1227, 1253, 1256, 1260, 1272, 1286, 1289, 1299, 1308, 1313, 1317, 1329, 1329, 1337, 1340, 1362, 1377, 1400, 1403, 1417, 1430, 1466, 1467, 1476, 1480, 1483, 1484, 1485, 1489, 1492, 1492, 1500, 1505, 1511, 1514, 1515, 1517, 1524, 2949, 2991, 3006, 3021, 3023, 3025, 3026, 3031, 3044, 3048, 3053, 3058, 3058, 3067, 3090, 3094, 3095, 3097, 3101, 3105, 3107, 3107, 3111, 3111, 3111, 3118, 3122, 3126, 3131, 3518
Zero-point energy: 269.4 kcal/mol
Entropy at 298.15 K (vibrations below 60 cm^-1 counted as 60): 598.6 J/(mol K)
Rotational constants (GHz): 0.714, 0.227, 0.212